# Calculated bond strengths (isolated molecules, 298.15 K, some bonds left out, from a machine-learned potential, ±0.6 kcal/mol)

## CS(=O)(=O)C1=CCCC1Br

bond: radicals formed; bond dissociation enthalpy (kcal/mol)
C-S: [CH3] + O=[S](=O)C1=CCCC1Br; 73.1
C-S: C[S](=O)=O + BrC1[C]=CCC1; 86.4
C-Br: CS(=O)(=O)C1=CCC[CH]1 + [Br]; 58.6
C-H: [CH2]S(=O)(=O)C1=CCCC1Br + [H]; 104.3
C-H: CS(=O)(=O)C1=[C]CCC1Br + [H]; 116.4
C-H: CS(=O)(=O)C1=C[CH]CC1Br + [H]; 84.3
C-H: CS(=O)(=O)C1=CC[CH]C1Br + [H]; 95.6
C-H: CS(=O)(=O)C1=CCC[C]1Br + [H]; 89.4

## COCNN(CCc1ccnnc1)COC(=O)c1nnc(NO)s1

C-O: [CH3] + [O]CNN(CCc1ccnnc1)COC(=O)c1nnc(NO)s1; 83.9
C-O: C[O] + [CH2]NN(CCc1ccnnc1)COC(=O)c1nnc(NO)s1; 82.9
C-N: [CH2]OC + [NH]N(CCc1ccnnc1)COC(=O)c1nnc(NO)s1; 66.7
N-N: COC[NH] + O=C(OC[N]CCc1ccnnc1)c1nnc(NO)s1; 66.1
C-N: COCN[N]COC(=O)c1nnc(NO)s1 + [CH2]Cc1ccnnc1; 70.5
C-C: [CH2]N(COC(=O)c1nnc(NO)s1)NCOC + [CH2]c1ccnnc1; 74.5
C-C: [CH2]CN(COC(=O)c1nnc(NO)s1)NCOC + [c]1ccnnc1; 103.6
C-N: COCN[N]CCc1ccnnc1 + [CH2]OC(=O)c1nnc(NO)s1; 70.0
C-O: [CH2]N(CCc1ccnnc1)NCOC + [O]C(=O)c1nnc(NO)s1; 90.1
C-O: COCNN(C[O])CCc1ccnnc1 + O=[C]c1nnc(NO)s1; 99.0
C-C: COCNN(CCc1ccnnc1)CO[C]=O + ONc1nn[c]s1; 104.8
C-N: COCNN(CCc1ccnnc1)COC(=O)c1nn[c]s1 + [NH]O; 87.8
N-O: COCNN(CCc1ccnnc1)COC(=O)c1nnc([NH])s1 + [OH]; 50.1
C-H: [CH2]OCNN(CCc1ccnnc1)COC(=O)c1nnc(NO)s1 + [H]; 94.8
C-H: CO[CH]NN(CCc1ccnnc1)COC(=O)c1nnc(NO)s1 + [H]; 97.5
N-H: COC[N]N(CCc1ccnnc1)COC(=O)c1nnc(NO)s1 + [H]; 84.7
C-H: COCNN([CH]Cc1ccnnc1)COC(=O)c1nnc(NO)s1 + [H]; 95.5
C-H: COCNN(C[CH]c1ccnnc1)COC(=O)c1nnc(NO)s1 + [H]; 92.8
C-H: COCNN(CCc1[c]cnnc1)COC(=O)c1nnc(NO)s1 + [H]; 110.9
C-H: COCNN(CCc1c[c]nnc1)COC(=O)c1nnc(NO)s1 + [H]; 108.5
C-H: COCNN(CCc1[c]nncc1)COC(=O)c1nnc(NO)s1 + [H]; 108.3
C-H: COCNN([CH]OC(=O)c1nnc(NO)s1)CCc1ccnnc1 + [H]; 99.7
N-H: COCNN(CCc1ccnnc1)COC(=O)c1nnc([N]O)s1 + [H]; 77.7
O-H: COCNN(CCc1ccnnc1)COC(=O)c1nnc(N[O])s1 + [H]; 74.9

## CCOC(=O)C1NCC(NC)C(OC)N1

C-C: [CH3] + [CH2]OC(=O)C1NCC(NC)C(OC)N1; 91.9
C-O: [CH2]C + CNC1CNC(C([O])=O)NC1OC; 88.9
C-O: CC[O] + CNC1CNC([C]=O)NC1OC; 101.5
C-C: CCO[C]=O + CNC1CN[CH]NC1OC; 85.1
C-N: CCOC(=O)C1NC[CH]C(OC)N1 + C[NH]; 85.9
C-N: CCOC(=O)C1NCC([NH])C(OC)N1 + [CH3]; 82.1
C-O: CCOC(=O)C1N[CH]C(NC)CN1 + C[O]; 85.7
C-H: [CH2]COC(=O)C1NCC(NC)C(OC)N1 + [H]; 102.8
C-H: C[CH]OC(=O)C1NCC(NC)C(OC)N1 + [H]; 98.1
N-H: CCOC(=O)C1[N]CC(NC)C(OC)N1 + [H]; 95.5
C-H: CCOC(=O)C1N[CH]C(NC)C(OC)N1 + [H]; 94.2
C-H: CCOC(=O)C1NC[C](NC)C(OC)N1 + [H]; 96.1
N-H: CCOC(=O)C1NCC([N]C)C(OC)N1 + [H]; 94.7
C-H: [CH2]NC1CNC(C(=O)OCC)NC1OC + [H]; 91.7
C-H: CCOC(=O)C1NCC(NC)[C](OC)N1 + [H]; 95.2
C-H: [CH2]OC1NC(C(=O)OCC)NCC1NC + [H]; 96.7
N-H: CCOC(=O)C1[N]C(OC)C(NC)CN1 + [H]; 95.8